**Computed enthalpies of isomers (gas phase, 298.15 K)**

C19H23BrClNOS (±0.3 kcal/mol):

isomer: relative enthalpy (kcal/mol)
C[C@@H]1[C@@H](Cl)C[C@H]2CS[C@@H](C(=O)Nc3cccc4c3CCC4)C[C@]21Br: 3.1
C[C@@H]1[C@@H](Cl)C[C@@H]2CS[C@@H](C(=O)Nc3cccc4c3CCC4)C[C@]21Br: 0.0
C[C@@H]1[C@@H](Cl)C[C@@H]2CS[C@H](C(=O)Nc3cccc4c3CCC4)C[C@]21Br: 5.6
C[C@@H]1[C@@H](Cl)C[C@@H]2CS[C@H](C(=O)Nc3cccc4c3CCC4)C[C@@]21Br: 0.3

C12H15F3N2O3 (±0.9 kcal/mol):

O[C@@H]([C@H]1CCc2onnc21)C1(OC(F)(F)F)CCCC1: 58.0
FC(F)(F)Oc1cncnc1OC[C@@H]1CCCCCO1: 32.4
COC(=O)C[C@@H](C)c1ccnc(CCOC(F)(F)F)n1: 0.0

C4H6N6O2 (±0.2 kcal/mol):

Cn1nnnc1/C=N/OC(N)=O: 0.0
Cn1nnnc1/C=N\OC(N)=O: 2.0